Computed positions (Å), relaxed molecules. Atoms in the order of the SMILES, hydrogens last

C1: at (4.179, -0.221, 0.533)
C2: at (4.123, 0.443, -0.618)
C3: at (3.899, -0.143, -1.975)
Cl4: at (3.889, -1.932, -1.964)
S5: at (2.411, 0.531, -2.755)
C6: at (1.223, 0.091, -1.555)
C7: at (0.094, 0.790, -1.376)
C8: at (-0.990, 0.420, -0.465)
C9: at (-1.054, -0.821, 0.181)
C10: at (-2.086, -1.112, 1.058)
C11: at (-3.080, -0.168, 1.300)
C12: at (-4.227, -0.499, 2.205)
F13: at (-3.896, -1.417, 3.120)
F14: at (-5.272, -0.991, 1.522)
F15: at (-4.671, 0.579, 2.863)
C16: at (-3.043, 1.063, 0.658)
C17: at (-2.005, 1.349, -0.217)
H18: at (4.086, -1.296, 0.572)
H19: at (4.327, 0.311, 1.460)
H20: at (4.213, 1.523, -0.633)
H21: at (4.700, 0.144, -2.653)
H22: at (1.433, -0.821, -1.010)
H23: at (-0.044, 1.712, -1.929)
H24: at (-0.300, -1.571, -0.008)
H25: at (-2.123, -2.071, 1.552)
H26: at (-3.815, 1.795, 0.844)
H27: at (-1.972, 2.310, -0.712)

Bonds of each atom but hydrogen, with their lengths:
C1: C2 1.330, H18 1.080, H19 1.079
C2: C1 1.330, C3 1.495, H20 1.084
C3: C2 1.495, Cl4 1.789, S5 1.810, H21 1.088
Cl4: C3 1.789
S5: C3 1.810, C6 1.745
C6: S5 1.745, C7 1.340, H22 1.083
C7: C6 1.340, C8 1.464, H23 1.084
C8: C7 1.464, C9 1.401, C17 1.398
C9: C8 1.401, C10 1.385, H24 1.080
C10: C9 1.385, C11 1.392, H25 1.079
C11: C10 1.392, C12 1.498, C16 1.389
C12: C11 1.498, F13 1.338, F14 1.342, F15 1.339
F13: C12 1.338
F14: C12 1.342
F15: C12 1.339
C16: C11 1.389, C17 1.387, H26 1.080
C17: C8 1.398, C16 1.387, H27 1.081

Double bonds: C1=C2, C6=C7
Aromatic bonds: C8:C9, C8:C17, C9:C10, C10:C11, C11:C16, C16:C17

SMILES: C=C[C@@H](Cl)S/C=C/c1ccc(C(F)(F)F)cc1


C1: at (0.648, -2.873, 0.853)
C2: at (-0.195, -2.055, -0.080)
O3: at (-0.885, -2.545, -0.946)
C4: at (-0.219, -0.549, 0.159)
C5: at (-1.504, -0.202, 0.924)
C6: at (-1.577, 1.289, 1.221)
C7: at (-1.334, 2.099, -0.018)
C8: at (-0.734, 1.600, -1.100)
C9: at (-0.190, 0.209, -1.162)
S10: at (1.521, 0.213, -1.831)
C11: at (2.246, 1.465, -0.767)
O12: at (2.121, -1.079, -1.402)
H13: at (0.474, -3.930, 0.685)
H14: at (0.424, -2.613, 1.888)
H15: at (1.693, -2.628, 0.663)
H16: at (0.639, -0.275, 0.778)
H17: at (-2.356, -0.498, 0.309)
H18: at (-1.552, -0.779, 1.849)
H19: at (-2.555, 1.540, 1.636)
H20: at (-0.843, 1.558, 1.988)
H21: at (-1.686, 3.123, -0.036)
H22: at (-0.624, 2.213, -1.988)
H23: at (-0.730, -0.384, -1.906)
H24: at (2.085, 1.213, 0.279)
H25: at (3.308, 1.447, -0.994)
H26: at (1.827, 2.442, -1.002)

Bonds of each atom but hydrogen, with their lengths:
C1: C2 1.500, H13 1.084, H14 1.090, H15 1.090
C2: C1 1.500, O3 1.211, C4 1.525
O3: C2 1.211
C4: C2 1.525, C5 1.535, C9 1.523, H16 1.093
C5: C4 1.535, C6 1.522, H17 1.092, H18 1.091
C6: C5 1.522, C7 1.500, H19 1.092, H20 1.095
C7: C6 1.500, C8 1.334, H21 1.083
C8: C7 1.334, C9 1.495, H22 1.085
C9: C4 1.523, C8 1.495, S10 1.837, H23 1.094
S10: C9 1.837, C11 1.796, O12 1.488
C11: S10 1.796, H24 1.088, H25 1.086, H26 1.089
O12: S10 1.488

Double bonds: C2=O3, C7=C8, S10=O12

SMILES: CC(=O)[C@@H]1CCC=C[C@H]1[S@@](C)=O